## Reaction energies (computed, gas phase, 298.15 K, ±0.02 to 0.05 eV)

reaction: reaction enthalpy (eV); Gibbs energy of reaction (eV)
C=CCN=CCS + [H][H] → C=CCNCCS: -0.912; -0.529
C#CC1CN(C=O)CCO1 + OO → C#CC1CN(C(=O)O)CCO1 + O: -3.551; -3.505
CP(CNC(=O)C1CCCCCC1)c1[nH]ncc1F + ClCl → CP(CNC(=O)C1CCCCCC1)c1[nH]nc(Cl)c1F + Cl: -1.171; -1.186
C#CCC=CNC(C)=O + Br → C#CCCC(Br)NC(C)=O: -0.717; -0.231
NC(=O)C1CCN(C(F)(F)F)C1 + ClCl → NC(=O)C1CCN(C(F)(F)F)C1Cl + Cl: -1.325; -1.303
CSc1cc(NC(=O)C2CC(Cl)SCC2CO)ccc1C#N → CSc1cc(NC(=O)C2CC(Cl)SCC2C=O)ccc1C#N + [H][H]: 0.777; 0.373
CC(=O)C(O)C(O)C=O + O → CC(=O)C(O)C(O)C(O)O: -0.313; 0.235
COc1ncc(C(=O)O)cn1 + O[N+](=O)[O-] → COc1ncc(C(=O)O)c([N+](=O)[O-])n1 + O: -0.934; -0.874
COCc1cccc(C=CNC(C)=O)c1 + ClCl → COCc1cccc(C=CNC(=O)CCl)c1 + Cl: -1.141; -1.087
COCCC(=O)C(O)c1ccco1 + ClCl → COCC(Cl)C(=O)C(O)c1ccco1 + Cl: -1.128; -1.103
CCSCC(C)=O + C#N → CCSCC(C)(O)C#N: -0.511; -0.002
COCCN=CC(F)(F)F + C → CCOC + CN=CC(F)(F)F: 0.175; 0.068